## Electron affinities of radicals, computed (isolated molecules, 298.15 K, ±0.7 kcal/mol)

radical: anion | electron affinity (kcal/mol)
FC(F)C(F)(F)C1=N[N]N=N1: FC(F)C(F)(F)c1nn[n-]n1 | 114.3
FC(F)C([N]C1CNCNC1)c1cccc2ccccc12: FC(F)C([N-]C1CNCNC1)c1cccc2ccccc12 | 40.8
FC(F)C(NC1C[N]CNC1)c1cccc2ccccc12: FC(F)C(NC1C[N-]CNC1)c1cccc2ccccc12 | 30.2
FC(F)C(C1=NC=C[N]1)c1n[nH]nc1OC(F)(F)F: FC(F)C(c1ncc[n-]1)c1n[nH]nc1OC(F)(F)F | 73.0
FC(F)C(C1=N[N]N=C1OC(F)(F)F)c1ncc[nH]1: FC(F)C(c1ncc[nH]1)c1n[n-]nc1OC(F)(F)F | 97.4